Geometry (computed, isolated molecules, Å, at the energy minimum)

16
C9H4ClNO
C -0.710 0.523 -1.590
C -1.142 -0.520 -0.771
N -1.971 1.008 -3.802
C 0.680 0.069 0.766
C 1.119 -0.464 2.028
C 1.095 1.108 -0.072
C -0.420 -0.708 0.390
H 0.686 2.120 -1.915
H -1.988 -1.136 -1.032
C -1.409 0.788 -2.813
O -0.675 -1.667 1.330
H 1.940 1.729 0.185
C 0.270 -1.483 2.292
C 0.394 1.326 -1.245
H 1.936 -0.145 2.648
Cl 0.193 -2.548 3.601

Structure: N#Cc1ccc2cc(Cl)oc2c1

16
C9H4FNO
C 0.018 -1.539 0.151
C 2.261 -0.297 0.707
C -1.721 0.021 -0.517
C -3.071 0.233 -0.949
C -0.874 1.120 -0.364
N -4.162 0.398 -1.300
C 0.408 0.834 0.049
H -1.974 -2.104 -0.395
H 2.980 -1.042 0.989
O 1.398 1.759 0.259
F 3.527 1.748 0.894
C 0.884 -0.456 0.311
C 2.465 1.033 0.644
C -1.280 -1.289 -0.262
H -1.207 2.128 -0.559
H 0.347 -2.549 0.343

Structure: N#Cc1ccc2cc(F)oc2c1

18
C9H6N2O
H 0.493 -0.050 -2.552
C -1.202 1.110 0.795
C -0.914 1.307 -1.611
C -1.518 1.718 -0.411
C 0.321 -0.776 1.794
C 0.025 0.271 -1.634
O 1.203 -1.330 -0.218
C -1.268 1.959 -2.836
N -1.554 2.489 -3.826
H 2.772 -2.782 0.903
H 0.133 -0.788 2.852
H -2.238 2.522 -0.442
H 2.215 -2.638 2.478
H -1.674 1.437 1.710
C 0.312 -0.308 -0.420
C 1.182 -1.583 1.120
N 1.977 -2.632 1.502
C -0.266 0.074 0.797

Structure: N#Cc1ccc2cc(N)oc2c1

22
C10H6F3NO2
O -0.568 1.919 -0.531
H 2.671 1.702 -1.100
C 1.472 -0.982 -0.084
F -0.170 4.073 -2.362
O -3.015 -2.393 0.819
H 0.870 -2.916 0.569
C -0.808 -1.562 0.546
C 1.642 1.523 -0.845
H 2.506 -1.261 -0.224
C -0.325 0.618 -0.198
C -1.828 -2.544 1.035
F 1.871 4.223 -1.674
N -1.343 -3.625 1.713
H -2.035 -4.210 2.148
C 1.028 0.311 -0.371
C 0.638 3.855 -1.323
C 0.638 2.424 -0.912
H -2.315 -0.039 0.361
C 0.547 -1.903 0.375
C -1.270 -0.286 0.247
H -0.440 -3.580 2.146
F 0.235 4.653 -0.334

Structure: NC(=O)c1ccc2cc(C(F)(F)F)oc2c1

23
C10H8N2O3
H -0.761 3.781 1.399
N -1.489 4.126 0.803
H 0.494 -3.158 -1.025
H -1.865 5.045 0.940
H 1.529 0.022 1.670
C -1.756 0.992 -1.129
H 3.505 -3.950 0.673
N 2.694 -3.496 0.291
C -0.064 0.391 0.243
O -2.940 3.701 -0.894
O 2.640 -2.164 2.116
C 0.346 -2.141 -0.692
C -2.035 3.350 -0.162
O -0.416 1.667 0.568
H 2.575 -3.523 -0.704
C -0.654 -1.383 -1.276
C 0.931 -0.349 0.851
C 2.221 -2.434 1.006
C 1.137 -1.632 0.356
H -1.264 -1.792 -2.069
C -1.443 1.999 -0.282
H -2.527 1.031 -1.878
C -0.861 -0.083 -0.805

Structure: NC(=O)c1ccc2cc(C(N)=O)oc2c1

20
C9H9NO
H 2.125 -2.770 0.415
H 2.494 -0.092 -0.011
H -2.731 3.093 0.065
C -1.951 1.111 0.235
O -0.656 -0.961 0.367
H 0.875 -3.154 -1.601
C -1.838 2.484 0.062
C 0.686 -1.247 0.283
C 1.040 -2.690 0.376
C -0.769 0.391 0.219
H -0.468 -3.468 -0.751
C 1.423 -0.128 0.089
C 0.582 2.354 -0.128
H -0.543 4.167 -0.250
N 0.542 -3.520 -0.718
C -0.590 3.096 -0.117
H -2.905 0.626 0.376
C 0.491 0.970 0.044
H 1.540 2.835 -0.266
H 0.653 -3.097 1.310

Structure: NCc1cc2ccccc2o1